**Conformers of C=C(CC)[C@@]1(C(C)C)C[C@H](N(C)C)O[C@H]1B(O)O, calculated (gas phase, atoms numbered as in the SMILES, hydrogens last, machine-learned potential, ±0.1 kcal/mol)**

conformer: shape | relative energy (kcal/mol)
1: C1-C2-C3-C4 -1°; C1-C2-C5-C6 26°; C2-C5-C6-C7 -169°; C9-C10-N11-C12 -67°; O14-C15-B16-O17 -172°; hydrogen bond O18-H···O14 2.18 Å | 0.00
2: C1-C2-C3-C4 78°; C1-C2-C5-C6 45°; C2-C5-C6-C7 69°; C9-C10-N11-C12 65°; O14-C15-B16-O17 5°; hydrogen bond O17-H···O14 2.20 Å | 1.87
3: C1-C2-C3-C4 2°; C1-C2-C5-C6 61°; C2-C5-C6-C7 65°; C9-C10-N11-C12 168°; O14-C15-B16-O17 -169°; hydrogen bond O18-H···O14 2.17 Å | 2.66
4: C1-C2-C3-C4 -3°; C1-C2-C5-C6 63°; C2-C5-C6-C7 -174°; C9-C10-N11-C12 -63°; O14-C15-B16-O17 -112° | 5.22
5: C1-C2-C3-C4 76°; C1-C2-C5-C6 86°; C2-C5-C6-C7 54°; C9-C10-N11-C12 -168°; O14-C15-B16-O17 65° | 6.59